Reaction enthalpies from bond strengths, computed (isolated molecules, 298.15 K, bond dissociation enthalpies in kJ/mol, ±2 kJ/mol)

N=CC=CCc1ccccc1 + ClCl → N=CC=CCc1ccc(Cl)cc1 + Cl
Broken: C-H in N=CC=CCc1ccccc1 472, Cl-Cl in ClCl 242
Formed: C-Cl in N=CC=CCc1ccc(Cl)cc1 406, H-Cl in Cl 431
ΔH = 714 - 837 = -123 kJ/mol

N=CC=COC(F)(F)F + F → FC=COC(F)(F)F + C=N
Broken: C-C in N=CC=COC(F)(F)F 445, F-H in F 570
Formed: C-F in FC=COC(F)(F)F 512, C-H in C=N 401
ΔH = 1015 - 913 = 102 kJ/mol

N=CC=C[N+](=O)[O-] + F → N=CF + C=C[N+](=O)[O-]
Broken: C-C in N=CC=C[N+](=O)[O-] 436, F-H in F 570
Formed: C-F in N=CF 498, C-H in C=C[N+](=O)[O-] 477
ΔH = 1006 - 975 = 31 kJ/mol

N=CC=Cc1ccco1 + OO → N=CO + OC=Cc1ccco1
Broken: C-C in N=CC=Cc1ccco1 444, O-O in OO 210
Formed: C-O in N=CO 453, C-O in OC=Cc1ccco1 476
ΔH = 654 - 929 = -275 kJ/mol